Computed bonds broken and formed (isolated molecules, 298.15 K, bond dissociation enthalpies in kcal/mol, from a machine-learned potential, ±0.5 kcal/mol):

BrC=CCC1CC1 + F (hydrogen fluoride) → FC=CBr + CC1CC1 (methylcyclopropane); broken C-C in BrC=CCC1CC1 97.7, F-H in F (hydrogen fluoride) 136.3; formed C-F in FC=CBr 120.5, C-H in CC1CC1 (methylcyclopropane) 98.5; ΔH 234.0 - 219.0 = 15.0 kcal/mol

COC(=O)C(C)=NO + S (hydrogen sulfide) → COC(=O)S + CC=NO; broken C-C in COC(=O)C(C)=NO 96.2, S-H in S (hydrogen sulfide) 90.9; formed C-S in COC(=O)S 79.3, C-H in CC=NO 104.1; ΔH 187.1 - 183.4 = 3.7 kcal/mol

CCC(=O)CF + ClCl (chlorine) → CCCl (chloroethane) + O=C(Cl)CF; broken C-C in CCC(=O)CF 85.6, Cl-Cl in ClCl (chlorine) 57.8; formed C-Cl in CCCl (chloroethane) 84.7, C-Cl in O=C(Cl)CF 83.6; ΔH 143.4 - 168.3 = -24.9 kcal/mol

CC(C)Cc1cccs1 + ClCl (chlorine) → Clc1cccs1 (2-chlorothiophene) + CC(C)CCl; broken C-C in CC(C)Cc1cccs1 108.8, Cl-Cl in ClCl (chlorine) 57.8; formed C-Cl in Clc1cccs1 (2-chlorothiophene) 97.8, C-Cl in CC(C)CCl 85.5; ΔH 166.6 - 183.3 = -16.7 kcal/mol